Computed bond dissociation enthalpies (gas phase, 298.15 K, from a machine-learned potential, ±0.5 kcal/mol)

**O=C1CC([N+](=O)[O-])N1**

bond	radicals formed	bond dissociation enthalpy (kcal/mol)
C-H	O=C1[CH]C([N+](=O)[O-])N1 + [H]	102.1
C-H	O=C1C[C]([N+](=O)[O-])N1 + [H]	94.5
N-H	O=C1CC([N+](=O)[O-])[N]1 + [H]	113.3
C-N	O=C1C[CH]N1 + O=[N+][O-]	59.4

**O=C1CC([SiH3])N1**

bond	radicals formed	bond dissociation enthalpy (kcal/mol)
C-Si	O=C1C[CH]N1 + [SiH3]	80.7
C-H	O=C1[CH]C([SiH3])N1 + [H]	99.4
C-H	O=C1C[C]([SiH3])N1 + [H]	89.8
Si-H	O=C1CC([SiH2])N1 + [H]	92.2
N-H	O=C1CC([SiH3])[N]1 + [H]	104.0

**O=C1CC(c2ccc(C(F)(F)F)cc2)N1**

bond	radicals formed	bond dissociation enthalpy (kcal/mol)
C-C	O=C1C[CH]N1 + FC(F)(F)c1cc[c]cc1	102.5
C-C	O=C1CC(c2cc[c]cc2)N1 + F[C](F)F	110.6
C-F	O=C1CC(c2ccc([C](F)F)cc2)N1 + [F]	119.0
C-H	O=C1[CH]C(c2ccc(C(F)(F)F)cc2)N1 + [H]	101.3
C-H	O=C1C[C](c2ccc(C(F)(F)F)cc2)N1 + [H]	85.2
C-H	O=C1CC(c2[c]cc(C(F)(F)F)cc2)N1 + [H]	113.4
C-H	O=C1CC(c2c[c]c(C(F)(F)F)cc2)N1 + [H]	114.1
N-H	O=C1CC(c2ccc(C(F)(F)F)cc2)[N]1 + [H]	109.6